One bond to hydrogen stretched or pressed: calculated positions (Å) and forces (eV/Å, ±0.009); atoms in the order of the SMILES, hydrogens last

molecule	bond	relaxed length (Å)	length (Å)	force on H, away from its neighbour (eV/Å)	energy above the relaxed shape (eV)
C=CNCC(=O)O	C2–H10	1.081	0.952	6.681	0.382
C=C(C)CC(=O)OC(=O)CCCl	C4–H18	1.089	1.198	-2.634	0.158
O=C[C@H](CCl)c1ccc(F)cc1	C11–H19	1.080	1.188	-2.838	0.170
CP(C)/C=C\C=C\N	C4–H15	1.087	0.957	6.395	0.365

C=CNCC(=O)O:

14
positions, forces
C 2.052 0.112 -1.273 -0.019 -0.037 0.132
C 0.812 0.541 -1.547 1.437 -2.353 5.821
N -0.247 0.578 -0.665 0.056 -0.069 0.139
C -0.142 -0.124 0.577 -0.042 0.027 0.016
C -1.504 -0.252 1.203 0.081 -0.012 0.003
O -2.542 -0.004 0.652 -0.049 0.010 -0.013
O -1.424 -0.712 2.462 -0.010 0.004 0.000
H 2.333 -0.276 -0.306 0.027 -0.007 -0.007
H 2.813 0.173 -2.033 0.008 0.005 -0.023
H 0.603 0.889 -2.408 -1.450 2.438 -6.049
H -1.173 0.573 -1.058 -0.024 0.003 -0.014
H 0.260 -1.140 0.457 0.002 0.003 -0.008
H 0.520 0.391 1.276 -0.010 -0.004 -0.008
H -2.331 -0.796 2.781 -0.007 -0.005 0.010

C=C(C)CC(=O)OC(=O)CCCl:

23
positions, forces
C 0.461 1.319 1.507 -0.019 -0.027 0.002
C -0.788 1.233 1.046 -0.060 0.027 0.045
C -1.440 2.323 0.251 -0.001 0.031 0.013
C -1.627 0.009 1.297 -2.011 0.574 1.040
C -1.998 -0.705 0.021 -0.116 0.056 0.061
O -3.087 -1.057 -0.300 -0.012 -0.037 -0.029
O -0.959 -0.849 -0.915 0.014 0.015 0.004
C 0.239 -1.365 -0.531 -0.013 0.022 -0.028
O 0.426 -1.920 0.514 0.005 -0.020 0.039
C 1.243 -1.222 -1.643 0.010 0.000 0.018
C 2.653 -1.507 -1.184 -0.008 0.006 0.009
Cl 3.287 -0.166 -0.189 0.002 -0.006 -0.005
H 0.913 0.509 2.063 -0.004 0.009 0.002
H 1.063 2.198 1.323 -0.005 -0.004 0.000
H -0.766 3.166 0.116 -0.004 -0.003 -0.006
H -2.344 2.677 0.749 0.015 -0.015 -0.005
H -1.739 1.962 -0.735 -0.009 -0.007 -0.016
H -2.666 0.294 1.821 2.277 -0.640 -1.159
H -1.095 -0.697 1.932 -0.066 0.028 0.039
H 0.959 -1.940 -2.416 -0.004 -0.009 -0.011
H 1.156 -0.230 -2.081 0.004 0.005 -0.001
H 3.324 -1.608 -2.030 0.003 -0.001 -0.006
H 2.692 -2.399 -0.568 0.002 -0.002 -0.005

O=C[C@H](CCl)c1ccc(F)cc1:

20
positions, forces
O 1.144 -3.107 -0.165 0.015 -0.045 0.025
C 0.868 -2.130 -0.816 -0.026 0.051 -0.037
C 1.262 -0.718 -0.433 0.036 -0.013 -0.001
C 2.174 -0.740 0.782 -0.036 0.006 0.012
Cl 2.794 0.895 1.129 0.005 0.008 -0.003
C 0.006 0.096 -0.227 -0.065 -0.005 0.036
C -0.970 -0.346 0.668 0.026 -0.010 -0.010
C -2.126 0.393 0.885 0.036 -0.011 -0.013
C -2.288 1.578 0.190 -0.085 0.141 -0.037
F -3.403 2.298 0.393 0.007 -0.018 0.008
C -1.346 2.046 -0.705 -0.372 2.264 -1.285
C -0.195 1.293 -0.909 0.020 0.078 -0.071
H 0.272 -2.210 -1.741 0.010 0.000 0.007
H 1.807 -0.297 -1.284 -0.007 -0.004 0.007
H 3.031 -1.384 0.615 0.011 -0.012 -0.004
H 1.643 -1.080 1.666 0.013 0.005 -0.010
H -0.831 -1.278 1.202 -0.003 0.007 -0.002
H -2.889 0.064 1.573 -0.009 0.005 0.000
H -1.530 3.072 -1.275 0.421 -2.446 1.376
H 0.559 1.647 -1.598 0.004 0.001 0.003

CP(C)/C=C\C=C\N:

20
positions, forces
C 0.185 -1.115 -2.705 -0.016 0.005 -0.016
P 0.053 -1.280 -0.877 0.088 -0.024 0.052
C -1.349 -2.469 -0.821 -0.012 -0.001 0.005
C -0.859 0.245 -0.526 5.051 -1.073 3.467
C -0.518 1.142 0.421 0.104 -0.089 0.016
C 0.614 1.066 1.314 0.006 0.045 0.028
C 0.854 2.025 2.226 0.020 -0.039 -0.005
N 1.860 1.998 3.178 -0.032 -0.005 -0.010
H 0.540 -2.055 -3.128 -0.005 0.004 0.002
H 0.906 -0.337 -2.950 0.005 0.006 0.004
H -0.776 -0.863 -3.157 0.008 -0.009 -0.009
H -1.667 -2.607 0.211 0.001 -0.003 -0.009
H -2.199 -2.119 -1.410 -0.008 -0.011 -0.002
H -1.022 -3.433 -1.211 -0.005 0.006 0.005
H -1.638 0.423 -1.053 -5.201 1.160 -3.535
H -1.146 2.022 0.537 -0.010 0.001 0.000
H 1.273 0.208 1.241 -0.010 -0.002 -0.003
H 0.193 2.880 2.298 -0.003 0.010 0.007
H 2.191 2.894 3.486 0.013 0.019 0.006
H 2.608 1.350 2.997 0.003 -0.001 -0.002